Calculated enthalpies of homolysis (isolated molecules, 298.15 K, some bonds left out, ±0.4 kcal/mol)

**N#CC(O)CBr**

bond: radicals formed | enthalpy of homolysis (kcal/mol)
O-H: N#CC([O])CBr + [H] | 110.5
C-C: [C]#N + O[CH]CBr | 107.7
C-H: N#CC(O)[CH]Br + [H] | 100.8
C-H: N#C[C](O)CBr + [H] | 85.4
C-O: N#C[CH]CBr + [OH] | 84.6
C-C: N#C[CH]O + [CH2]Br | 76.9
C-Br: [CH2]C(O)C#N + [Br] | 71.2

**N#CC(O)CCCO**

C-C: [C]#N + O[CH]CCCO | 115.6
O-H: N#CC([O])CCCO + [H] | 109.5
O-H: N#CC(O)CCC[O] + [H] | 107.2
C-H: N#CC(O)C[CH]CO + [H] | 99.3
C-H: N#CC(O)[CH]CCO + [H] | 99.3
C-O: [CH2]CCC(O)C#N + [OH] | 96.7
C-H: N#CC(O)CC[CH]O + [H] | 95.3
C-C: [CH2]C(O)C#N + [CH2]CO | 94.4
C-C: [CH2]CC(O)C#N + [CH2]O | 88.9
C-O: N#C[CH]CCCO + [OH] | 86.7
C-H: N#C[C](O)CCCO + [H] | 85.3
C-C: N#C[CH]O + [CH2]CCO | 81.4

**N#CC(O)CF**

C-F: [CH2]C(O)C#N + [F] | 112.6
C-C: [C]#N + O[CH]CF | 111.1
O-H: N#CC([O])CF + [H] | 109.8
C-H: N#CC(O)[CH]F + [H] | 101.8
C-H: N#C[C](O)CF + [H] | 87.1
C-O: N#C[CH]CF + [OH] | 85.9
C-C: N#C[CH]O + [CH2]F | 78.5

**N#CC(O)C[SiH3]**

C-C: [C]#N + O[CH]C[SiH3] | 112.2
O-H: N#CC([O])C[SiH3] + [H] | 108.1
C-H: N#CC(O)[CH][SiH3] + [H] | 99.3
Si-H: N#CC(O)C[SiH2] + [H] | 92.9
C-Si: [CH2]C(O)C#N + [SiH3] | 87.5
C-H: N#C[C](O)C[SiH3] + [H] | 84.4
C-O: N#C[CH]C[SiH3] + [OH] | 82.6
C-C: N#C[CH]O + [CH2][SiH3] | 75.4

**NC(=O)C(O)C[N+](=O)[O-]**

N-H: [NH]C(=O)C(O)C[N+](=O)[O-] + [H] | 116.7
O-H: NC(=O)C([O])C[N+](=O)[O-] + [H] | 108.4
C-N: [NH2] + O=[C]C(O)C[N+](=O)[O-] | 104.2
C-H: NC(=O)C(O)[CH][N+](=O)[O-] + [H] | 96.9
C-O: NC(=O)[CH]C[N+](=O)[O-] + [OH] | 94.2
C-H: NC(=O)[C](O)C[N+](=O)[O-] + [H] | 85.8
C-C: N[C]=O + O=[N+]([O-])C[CH]O | 84.2
C-C: NC(=O)[CH]O + [CH2][N+](=O)[O-] | 77.8
C-N: [CH2]C(O)C(N)=O + O=[N+][O-] | 63.1

**NC(=O)CC(N)O**

N-H: [NH]C(=O)CC(N)O + [H] | 113.5
O-H: NC(=O)CC(N)[O] + [H] | 108.1
N-H: [NH]C(O)CC(N)=O + [H] | 102.3
C-N: [NH2] + NC(O)C[C]=O | 100.9
C-H: NC(=O)[CH]C(N)O + [H] | 97.0
C-O: N[CH]CC(N)=O + [OH] | 95.5
C-H: N[C](O)CC(N)=O + [H] | 93.8
C-C: N[C]=O + [CH2]C(N)O | 91.3
C-N: NC(=O)C[CH]O + [NH2] | 88.2
C-C: [CH2]C(N)=O + N[CH]O | 86.8

**NC(=O)CC(O)F**

C-F: NC(=O)C[CH]O + [F] | 117.4
N-H: [NH]C(=O)CC(O)F + [H] | 115.7
O-H: NC(=O)CC([O])F + [H] | 108.7
C-O: NC(=O)C[CH]F + [OH] | 107.1
C-N: [NH2] + O=[C]CC(O)F | 102.2
C-H: NC(=O)[CH]C(O)F + [H] | 98.6
C-H: NC(=O)C[C](O)F + [H] | 98.3
C-C: N[C]=O + [CH2]C(O)F | 91.6
C-C: [CH2]C(N)=O + O[CH]F | 91.5

**NC(O)CBr**

O-H: NC([O])CBr + [H] | 108.3
N-H: [NH]C(O)CBr + [H] | 103.1
C-H: NC(O)[CH]Br + [H] | 101.5
C-O: N[CH]CBr + [OH] | 89.1
C-C: N[CH]O + [CH2]Br | 88.2
C-N: [NH2] + O[CH]CBr | 85.8
C-Br: [CH2]C(N)O + [Br] | 73.1